Electron affinities of radicals (calculated, gas phase, 298.15 K, ±0.02 eV)

radical          anion             electron affinity (eV)
COC(=O)[CH]NCN   COC(=O)[CH-]NCN   1.085
COC(=O)CNC[NH]   COC(=O)CNC[NH-]   1.208
COC(=O)[CH]NCF   COC(=O)[CH-]NCF   1.254
COCN[CH]C(C)=O   COCN[CH-]C(C)=O   1.285
COC(=O)C[N]CN    COC(=O)C[N-]CN    1.301
COC[N]CC(C)=O    COC[N-]CC(C)=O    1.670
[CH2]C(=O)CNCOC  [CH2-]C(=O)CNCOC  2.076